Tautomers (computed, gas phase, 298.15 K, ±0.4 to 0.9 kcal/mol)

tautomer A: tautomer B | ΔH (A to B) (kcal/mol) | ΔG (A to B) (kcal/mol)
COCC(=N)C(O)NCC(=O)O: COCC(N)C(=O)NCC(=O)O | -23.5 | -23.8
COCC(N)C(O)=NC=C(O)O: COCC(N)C(=O)NCC(=O)O | -31.7 | -31.1
COCC(N)=C(O)NC=C(O)O: COCC(N)C(=O)NCC(=O)O | -46.4 | -45.7
COC=C(N)C(O)NCC(=O)O: COCC(N)C(=O)NCC(=O)O | -27.3 | -26.8
NC(=O)COC(O)C(O)=Cc1ccccc1: NC(=O)COC(=O)C(O)Cc1ccccc1 | -21.4 | -21.2
NC(=O)COC(O)C(=O)Cc1ccccc1: NC(=O)COC(=O)C(O)Cc1ccccc1 | -13.9 | -12.9
N=C(O)COC(=O)C(O)Cc1ccccc1: NC(=O)COC(=O)C(O)Cc1ccccc1 | -12.9 | -12.4
NC(O)=COC(O)C(=O)Cc1ccccc1: NC(=O)COC(=O)C(O)Cc1ccccc1 | -36.3 | -36.1
CS(=O)(=O)c1cnc(Br)[nH]1: CS(=O)(=O)c1c[nH]c(Br)n1 | -0.8 | -0.8
C[Si](C)(CC#N)c1[nH]nnc1N=C1CC=CC=C1C(=N)O: C[Si](C)(CC#N)c1[nH]nnc1Nc1ccccc1C(N)=O | -33.6 | -33.6
C[Si](C)(CC#N)c1nn[nH]c1N=C1CC=CC=C1C(=N)O: C[Si](C)(CC#N)c1[nH]nnc1Nc1ccccc1C(N)=O | -39.5 | -38.8
C[Si](C)(CC#N)c1[nH]nnc1N=C1C=CC=CC1C(N)=O: C[Si](C)(CC#N)c1[nH]nnc1Nc1ccccc1C(N)=O | -24.4 | -24.4
C[Si](C)(CC#N)c1[nH]nnc1Nc1ccccc1C(=N)O: C[Si](C)(CC#N)c1[nH]nnc1Nc1ccccc1C(N)=O | -13.9 | -14.0
N=CC(O)OCC(N)=O: NCC(=O)OCC(N)=O | -20.5 | -22.0
NC=C(O)OC=C(N)O: NCC(=O)OCC(N)=O | -49.0 | -49.7
N=CC(O)OC=C(N)O: NCC(=O)OCC(N)=O | -44.9 | -45.7
N=C(O)COC(=O)CN: NCC(=O)OCC(N)=O | -11.7 | -12.2
CN(C)CC=CC=CO: CN(C)CC=CCC=O | -0.2 | -2.1